Conformers (calculated, gas phase, atoms numbered as in the SMILES, hydrogens last, machine-learned potential, ±0.1 kcal/mol):

**CP(C)(=O)/C=C/C#N**

| conformer | shape | relative energy (kcal/mol) |
| --- | --- | --- |
| 1 | C1-P2-C5-C6 -125° | 0.00 |
| 2 | C1-P2-C5-C6 2° | 2.79 |

**C[C@H](CC1CC1)C(F)(F)F**

| conformer | shape | relative energy (kcal/mol) |
| --- | --- | --- |
| 1 | C1-C2-C3-C4 67°; C2-C3-C4-C5 151°; C1-C2-C7-F8 64° | 0.00 |
| 2 | C1-C2-C3-C4 -56°; C2-C3-C4-C5 157°; C1-C2-C7-F8 58° | 1.17 |
| 3 | C1-C2-C3-C4 174°; C2-C3-C4-C5 95°; C1-C2-C7-F8 -49° | 1.32 |
| 4 | C1-C2-C3-C4 72°; C2-C3-C4-C5 -66°; C1-C2-C7-F8 -175° | 4.04 |